Computed electron affinities of radicals (isolated molecules, 298.15 K, ±0.03 eV)

radical	anion	electron affinity (eV)
[CH2]C(=O)Oc1ccc2c(N(C)C)c[nH]c2c1	[CH2-]C(=O)Oc1ccc2c(N(C)C)c[nH]c2c1	2.133
CC(=O)Oc1ccc2c(c1)[N]C=C2N(C)C	CC(=O)Oc1ccc2c(N(C)C)c[n-]c2c1	2.135
[CH2]C(=O)Oc1ccc2c(N)c[nH]c2c1	[CH2-]C(=O)Oc1ccc2c(N)c[nH]c2c1	2.111
CC(=O)Oc1ccc2c([NH])c[nH]c2c1	CC(=O)Oc1ccc2c([NH-])c[nH]c2c1	1.228
CC(=O)Oc1ccc2c(c1)[N]C=C2N	CC(=O)Oc1ccc2c(N)c[n-]c2c1	2.115
[CH2]C(=O)Oc1ccc2c(O)c[nH]c2c1	[CH2-]C(=O)Oc1ccc2c(O)c[nH]c2c1	2.202
CC(=O)Oc1ccc2c([O])c[nH]c2c1	CC(=O)Oc1ccc2c([O-])c[nH]c2c1	1.743
CC(=O)Oc1ccc2c(c1)[N]C=C2O	CC(=O)Oc1ccc2c(O)c[n-]c2c1	2.347
[CH2]C(=O)Oc1ccc2c(OC(C)=O)c[nH]c2c1	[CH2-]C(=O)Oc1ccc2c(OC(C)=O)c[nH]c2c1	2.215
[CH2]C(=O)Oc1c[nH]c2cc(OC(C)=O)ccc12	[CH2-]C(=O)Oc1c[nH]c2cc(OC(C)=O)ccc12	2.148
CC(=O)OC1=C[N]c2cc(OC(C)=O)ccc21	CC(=O)Oc1ccc2c(OC(C)=O)c[n-]c2c1	2.690